Calculated acidities (isolated molecules, 298.15 K, from a machine-learned potential, ±2 kJ/mol):

C#CCCC(O)=CCC#N:

ion formed	atom	deprotonation enthalpy (kJ/mol)
C#CCCC([O-])=CCC#N	O	1414.5
C#CCCC(O)=C[CH-]C#N	C	1480.1
[C-]#CCCC(O)=CCC#N	C	1504.3

C#CCCC(O)=CCO:

ion formed	atom	deprotonation enthalpy (kJ/mol)
C#CCCC([O-])=CCO	O	1444.5
[C-]#CCCC(O)=CCO	C	1524.0

C=C(C)C=C(O)Cc1ccc(C)cc1:

ion formed	atom	deprotonation enthalpy (kJ/mol)
C=C(C)C=C([O-])Cc1ccc(C)cc1	O	1441.0

C=C(C)CC(O)=Cc1ccc([N+](=O)[O-])cc1:

ion formed	atom	deprotonation enthalpy (kJ/mol)
C=C(C)CC([O-])=Cc1ccc([N+](=O)[O-])cc1	O	1365.5

C=C(O)CB(O)O:

ion formed	atom	deprotonation enthalpy (kJ/mol)
C=C(O)CB([O-])O	O	1424.3
C=C([O-])CB(O)O	O	1428.2

C=C(O)CC(=O)O:

ion formed	atom	deprotonation enthalpy (kJ/mol)
C=C(O)CC(=O)[O-]	O	1373.1
C=C(O)[CH-]C(=O)O	C	1440.3

C=C(O)CC(=O)OC:

ion formed	atom	deprotonation enthalpy (kJ/mol)
C=C(O)[CH-]C(=O)OC	C	1454.9
C=C([O-])CC(=O)OC	O	1474.1

C=C(O)CC(C)=O:

ion formed	atom	deprotonation enthalpy (kJ/mol)
C=C(O)[CH-]C(C)=O	C	1428.1
C=C([O-])CC(C)=O	O	1456.3
C=C(O)CC([CH2-])=O	C	1460.5